Enthalpies of isomers (computed, isolated molecules, 298.15 K):

C9H10F3NO2 (±1 kJ/mol)

{"isomer": "C=C[C@H](OC/C=C/CC#N)OC(F)(F)F", "delta_h_relative_to_the_lowest_isomer_listed_kj_per_mol": 0.0}
{"isomer": "C=C[C@H](OC/C=C\\CC#N)OC(F)(F)F", "delta_h_relative_to_the_lowest_isomer_listed_kj_per_mol": 5.9}

C11H16N4O3 (±3 kJ/mol)

{"isomer": "C[C@H]1CN[C@@](O)(N[C@@H](C(=O)O)c2ccnnc2)C1", "delta_h_relative_to_the_lowest_isomer_listed_kj_per_mol": 0.0}
{"isomer": "O/N=C(/[C@H](O)[C@@H]1N[C@@H]2CCC[C@@H]2O1)n1cccn1", "delta_h_relative_to_the_lowest_isomer_listed_kj_per_mol": 181.5}
{"isomer": "CN(C)CNC(=O)[C@H](N)c1ccc([N+](=O)[O-])cc1", "delta_h_relative_to_the_lowest_isomer_listed_kj_per_mol": 191.2}
{"isomer": "CCOc1nnc2c(n1)[C@H]([N+](=O)[O-])C[C@@H](CC)C2", "delta_h_relative_to_the_lowest_isomer_listed_kj_per_mol": 265.0}
{"isomer": "O=[N+]([O-])[C@]1(COc2ccnnc2)CCCCNC1", "delta_h_relative_to_the_lowest_isomer_listed_kj_per_mol": 363.1}
{"isomer": "C[C@H](c1[nH]nnc1[N+](=O)[O-])[C@H]1CC[C@H]2CO[C@H]2C1", "delta_h_relative_to_the_lowest_isomer_listed_kj_per_mol": 376.8}